Computed positions (bohr), molecules relaxed and distorted. Atoms in the order of the SMILES, hydrogens last

# CC[C@@H](O)[C@@H](O)c1ccccc1

Relaxed:
26
positions
C -3.086 3.493 4.378
C -1.588 2.592 2.096
C 0.856 1.309 2.842
O 0.243 -0.923 4.185
C 2.554 0.705 0.581
O 4.642 -0.637 1.635
C 1.269 -0.760 -1.494
C 0.753 -3.334 -1.244
C -0.485 -4.630 -3.163
C -1.227 -3.375 -5.351
C -0.711 -0.814 -5.619
C 0.537 0.479 -3.700
H -3.509 1.917 5.626
H -2.020 4.891 5.454
H -4.861 4.359 3.799
H -2.705 1.257 0.992
H -1.148 4.184 0.856
H 1.953 2.574 4.068
H 1.822 -1.750 4.541
H 3.202 2.509 -0.201
H 5.584 -1.377 0.274
H 1.306 -4.310 0.460
H -0.880 -6.623 -2.947
H -2.189 -4.389 -6.839
H -1.266 0.173 -7.318
H 0.948 2.472 -3.916

0.0221 hartree higher:
26
positions
C -3.086 3.493 4.378
C -1.588 2.592 2.096
C 0.856 1.309 2.842
O 0.243 -0.923 4.185
C 2.633 0.922 0.487
O 4.642 -0.637 1.635
C 1.269 -0.760 -1.494
C 0.753 -3.334 -1.244
C -0.485 -4.630 -3.163
C -1.227 -3.375 -5.351
C -0.711 -0.814 -5.619
C 0.537 0.479 -3.700
H -3.509 1.917 5.626
H -2.020 4.891 5.454
H -4.861 4.359 3.799
H -2.705 1.257 0.992
H -1.148 4.184 0.856
H 1.953 2.574 4.068
H 1.822 -1.750 4.541
H 3.202 2.509 -0.201
H 5.584 -1.377 0.274
H 1.306 -4.310 0.460
H -0.880 -6.623 -2.947
H -2.189 -4.389 -6.839
H -1.266 0.173 -7.318
H 0.948 2.472 -3.916

# C=C(C)NC(=O)NS

0.1219 hartree higher:
16
positions
C -2.866 0.123 3.150
C -1.841 -0.507 0.851
C -3.362 -2.231 -1.163
N 0.273 0.165 -0.503
C 2.080 1.879 0.733
O 2.160 2.703 2.899
N 3.989 2.267 -0.579
S 4.792 0.775 -3.680
H -4.595 -0.514 3.461
H -1.862 1.272 4.411
H -3.652 -1.224 -2.699
H -2.498 -3.693 -1.455
H -5.154 -2.620 -0.438
H 1.058 -0.237 -2.064
H 5.529 3.280 0.254
H 6.011 -1.371 -2.921

Relaxed:
16
positions
C -2.826 0.085 2.991
C -1.973 -0.524 0.694
C -3.432 -2.118 -1.134
N 0.369 0.224 -0.317
C 2.132 1.733 0.798
O 1.991 2.659 2.888
N 4.257 2.220 -0.695
S 4.945 0.993 -3.528
H -4.659 -0.613 3.546
H -1.754 1.233 4.277
H -3.803 -1.081 -2.878
H -2.377 -3.821 -1.627
H -5.226 -2.680 -0.315
H 0.760 -0.349 -2.087
H 5.576 3.247 0.210
H 6.018 -1.204 -2.823

# CC(C)[C@@H](CCO)c1ccccc1

Relaxed:
31
positions
C -4.130 0.369 -2.716
C -2.763 -1.765 -1.344
C -4.702 -3.564 -0.197
C -0.950 -0.695 0.665
C 0.415 -2.776 2.151
C 2.162 -1.758 4.173
O 0.668 -0.344 5.909
C 0.942 1.114 -0.476
C 2.629 0.316 -2.343
C 4.384 1.974 -3.378
C 4.489 4.468 -2.555
C 2.828 5.284 -0.692
C 1.074 3.615 0.335
H -2.813 1.670 -3.617
H -5.386 -0.383 -4.166
H -5.279 1.448 -1.385
H -1.639 -2.816 -2.728
H -6.082 -4.128 -1.618
H -3.847 -5.278 0.553
H -5.723 -2.636 1.336
H -2.092 0.375 2.014
H -0.967 -3.999 3.065
H 1.519 -3.950 0.857
H 3.615 -0.557 3.327
H 3.095 -3.328 5.138
H 1.771 0.413 7.127
H 2.573 -1.620 -3.006
H 5.668 1.318 -4.826
H 5.853 5.760 -3.359
H 2.894 7.219 -0.039
H -0.209 4.252 1.796

0.4259 hartree higher:
31
positions
C -4.459 0.479 -2.648
C -2.949 -1.836 -1.515
C -4.902 -3.486 -0.084
C -0.842 -0.322 0.634
C 0.340 -2.675 2.360
C 2.398 -1.617 4.169
O 0.502 -0.157 5.860
C 1.019 1.113 -0.669
C 2.406 0.293 -2.182
C 4.392 2.164 -3.349
C 4.290 4.497 -2.456
C 2.955 5.301 -0.789
C 0.953 3.568 0.324
H -2.701 1.793 -3.555
H -5.498 -0.217 -4.266
H -5.421 1.427 -1.266
H -1.722 -2.890 -2.769
H -6.046 -4.050 -1.696
H -3.870 -5.275 0.335
H -5.620 -2.430 1.351
H -2.021 0.624 2.128
H -0.921 -3.853 3.122
H 1.448 -4.073 0.837
H 3.357 -0.801 3.497
H 3.330 -3.249 5.356
H 1.798 0.511 6.922
H 2.284 -1.351 -3.129
H 6.035 1.531 -4.844
H 5.693 5.745 -3.514
H 2.658 7.386 -0.113
H -0.042 4.315 1.838